Conformers (calculated, gas phase, atoms numbered as in the SMILES, hydrogens last, from a machine-learned potential, ±0.1 kcal/mol)

C[Si](C)(C)/C=C\[C@H]1C[C@@H]1F:

{"conformer": "1", "shape": "C1-Si2-C5-C6 -37°; C5-C6-C7-C8 -143°", "energy_above_the_lowest_kcal_per_mol": 0.00}
{"conformer": "2", "shape": "C1-Si2-C5-C6 -92°; C5-C6-C7-C8 51°", "energy_above_the_lowest_kcal_per_mol": 0.56}
{"conformer": "3", "shape": "C1-Si2-C5-C6 -177°; C5-C6-C7-C8 -7°", "energy_above_the_lowest_kcal_per_mol": 2.00}

C=C(C)[C@H]1C[C@H]1C(C)=O:

{"conformer": "1", "shape": "C1-C2-C4-C5 30°; C5-C6-C7-C8 -168°", "energy_above_the_lowest_kcal_per_mol": 0.00}
{"conformer": "2", "shape": "C1-C2-C4-C5 -166°; C5-C6-C7-C8 -172°", "energy_above_the_lowest_kcal_per_mol": 0.57}
{"conformer": "3", "shape": "C1-C2-C4-C5 -119°; C5-C6-C7-C8 8°", "energy_above_the_lowest_kcal_per_mol": 2.40}

C=C(C)[C@H]1C[C@@H]1C(C)=O:

{"conformer": "1", "shape": "C1-C2-C4-C5 23°; C5-C6-C7-C8 148°", "energy_above_the_lowest_kcal_per_mol": 0.00}
{"conformer": "2", "shape": "C1-C2-C4-C5 -91°; C5-C6-C7-C8 151°", "energy_above_the_lowest_kcal_per_mol": 0.46}

C=C[C@](Cl)(Nc1nn[nH]n1)OCOC:

{"conformer": "1", "shape": "C1-C2-C3-Cl4 -131°; C2-C3-N5-C6 -56°; C3-N5-C6-N7 145°; C2-C3-O11-C12 172°; C3-O11-C12-O13 155°", "energy_above_the_lowest_kcal_per_mol": 0.00}
{"conformer": "2", "shape": "C1-C2-C3-Cl4 -132°; C2-C3-N5-C6 -55°; C3-N5-C6-N7 -47°; C2-C3-O11-C12 171°; C3-O11-C12-O13 152°", "energy_above_the_lowest_kcal_per_mol": 0.61}
{"conformer": "3", "shape": "C1-C2-C3-Cl4 -7°; C2-C3-N5-C6 68°; C3-N5-C6-N7 153°; C2-C3-O11-C12 -64°; C3-O11-C12-O13 -100°", "energy_above_the_lowest_kcal_per_mol": 1.28}
{"conformer": "4", "shape": "C1-C2-C3-Cl4 2°; C2-C3-N5-C6 -52°; C3-N5-C6-N7 -23°; C2-C3-O11-C12 -47°; C3-O11-C12-O13 86°", "energy_above_the_lowest_kcal_per_mol": 1.83}
{"conformer": "5", "shape": "C1-C2-C3-Cl4 -106°; C2-C3-N5-C6 169°; C3-N5-C6-N7 -141°; C2-C3-O11-C12 76°; C3-O11-C12-O13 -148°", "energy_above_the_lowest_kcal_per_mol": 2.21}